Computed heats of reaction (gas phase, 298.15 K, from a machine-learned potential, ±0.6 kcal/mol)

{"reaction": "CC=NCS(C)(=O)=O + CN ⇌ CS(=O)(=O)CN=CCN + C", "delta_h_kcal_per_mol": -4.0}
{"reaction": "CS(=O)(=O)CNCCN ⇌ CS(=O)(=O)CN=CCN + [H][H]", "delta_h_kcal_per_mol": 22.4}
{"reaction": "CS(=O)(=O)CN=CC(N)Cl + Cl ⇌ CS(=O)(=O)CN=CCN + ClCl", "delta_h_kcal_per_mol": 33.2}
{"reaction": "C=NCS(C)(=O)=O + CCN ⇌ CS(=O)(=O)CN=CCN + C", "delta_h_kcal_per_mol": -9.1}
{"reaction": "NCC=NCS(=O)(=O)CCl + Cl ⇌ CS(=O)(=O)CN=CCN + ClCl", "delta_h_kcal_per_mol": 23.0}
{"reaction": "Cc1onc(F)c1Cl + Cl ⇌ Cc1cc(F)no1 + ClCl", "delta_h_kcal_per_mol": 23.6}
{"reaction": "Fc1cc(CCl)on1 + Cl ⇌ Cc1cc(F)no1 + ClCl", "delta_h_kcal_per_mol": 22.7}
{"reaction": "Cc1onc(F)c1[N+](=O)[O-] + O ⇌ Cc1cc(F)no1 + O[N+](=O)[O-]", "delta_h_kcal_per_mol": 21.5}
{"reaction": "OPCCl + Cl ⇌ CPO + ClCl", "delta_h_kcal_per_mol": 27.5}
{"reaction": "N=CC1CC1Cl + Cl ⇌ N=CC1CC1 + ClCl", "delta_h_kcal_per_mol": 28.0}
{"reaction": "CCCC=N ⇌ N=CC1CC1 + [H][H]", "delta_h_kcal_per_mol": 34.7}
{"reaction": "CC(C)C=N ⇌ N=CC1CC1 + [H][H]", "delta_h_kcal_per_mol": 35.9}
{"reaction": "NCC1CC1 ⇌ N=CC1CC1 + [H][H]", "delta_h_kcal_per_mol": 20.8}
{"reaction": "N=CC1(Cl)CC1 + Cl ⇌ N=CC1CC1 + ClCl", "delta_h_kcal_per_mol": 28.5}
{"reaction": "C=N + CC1CC1 ⇌ N=CC1CC1 + C", "delta_h_kcal_per_mol": -10.1}
{"reaction": "O=[N+]([O-])c1nnn(CO)n1 + O ⇌ OCn1ncnn1 + O[N+](=O)[O-]", "delta_h_kcal_per_mol": 18.1}
{"reaction": "OCn1nnc(Cl)n1 + Cl ⇌ OCn1ncnn1 + ClCl", "delta_h_kcal_per_mol": 25.0}
{"reaction": "O=Cn1ncnn1 + [H][H] ⇌ OCn1ncnn1", "delta_h_kcal_per_mol": -18.3}
{"reaction": "OC(Cl)n1ncnn1 + Cl ⇌ OCn1ncnn1 + ClCl", "delta_h_kcal_per_mol": 28.4}
{"reaction": "CSSCO + Cl ⇌ CSSCCl + O", "delta_h_kcal_per_mol": -3.4}
{"reaction": "CSSC(Cl)Cl + Cl ⇌ CSSCCl + ClCl", "delta_h_kcal_per_mol": 24.9}
{"reaction": "ClCSSCCl + Cl ⇌ CSSCCl + ClCl", "delta_h_kcal_per_mol": 25.9}
{"reaction": "CS + SCCl ⇌ CSSCCl + [H][H]", "delta_h_kcal_per_mol": 3.8}
{"reaction": "C=CC1CCCC(S)C1 ⇌ C#CC1CCCC(S)C1 + [H][H]", "delta_h_kcal_per_mol": 40.2}
{"reaction": "C#C + CC1CCCC(S)C1 ⇌ C#CC1CCCC(S)C1 + C", "delta_h_kcal_per_mol": -6.4}
{"reaction": "C#CC1(Cl)CCCC(S)C1 + Cl ⇌ C#CC1CCCC(S)C1 + ClCl", "delta_h_kcal_per_mol": 29.3}
{"reaction": "C#CC1CCCC(S)(Cl)C1 + Cl ⇌ C#CC1CCCC(S)C1 + ClCl", "delta_h_kcal_per_mol": 30.1}
{"reaction": "NC(=O)C1CCCC1Cl ⇌ NC(=O)C1=CCCC1 + Cl", "delta_h_kcal_per_mol": 13.0}
{"reaction": "N + O=C(O)C1=CCCC1 ⇌ NC(=O)C1=CCCC1 + O", "delta_h_kcal_per_mol": 0.0}
{"reaction": "NC(=O)C1CCCC1 ⇌ NC(=O)C1=CCCC1 + [H][H]", "delta_h_kcal_per_mol": 25.0}
{"reaction": "NC(=O)C1=CCCC1Cl + Cl ⇌ NC(=O)C1=CCCC1 + ClCl", "delta_h_kcal_per_mol": 32.0}
{"reaction": "NC(=O)C1(Br)CCCC1Br ⇌ NC(=O)C1=CCCC1 + BrBr", "delta_h_kcal_per_mol": 26.0}
{"reaction": "NC(=O)C1CCCC1Br ⇌ NC(=O)C1=CCCC1 + Br", "delta_h_kcal_per_mol": 14.9}
{"reaction": "NC(=O)C1=CC(Cl)CC1 + Cl ⇌ NC(=O)C1=CCCC1 + ClCl", "delta_h_kcal_per_mol": 30.8}
{"reaction": "NC(=O)C1CCCC1O ⇌ NC(=O)C1=CCCC1 + O", "delta_h_kcal_per_mol": 9.6}
{"reaction": "CCCC + CCCCCN ⇌ CCCCCCCCN + C", "delta_h_kcal_per_mol": -2.1}
{"reaction": "CCCCCC(Cl)CCN + Cl ⇌ CCCCCCCCN + ClCl", "delta_h_kcal_per_mol": 32.5}
{"reaction": "CCC(Cl)CCCCCN + Cl ⇌ CCCCCCCCN + ClCl", "delta_h_kcal_per_mol": 32.3}
{"reaction": "CC + CCCCCCCN ⇌ CCCCCCCCN + C", "delta_h_kcal_per_mol": -2.0}
{"reaction": "C#CCC=NC(Cl)C1CC1 + Cl ⇌ C#CCC=NCC1CC1 + ClCl", "delta_h_kcal_per_mol": 32.8}
{"reaction": "C#CCC=NC + CC1CC1 ⇌ C#CCC=NCC1CC1 + C", "delta_h_kcal_per_mol": -4.4}
{"reaction": "C=CCC=NCC1CC1 ⇌ C#CCC=NCC1CC1 + [H][H]", "delta_h_kcal_per_mol": 40.8}
{"reaction": "C#CC + CC=NCC1CC1 ⇌ C#CCC=NCC1CC1 + C", "delta_h_kcal_per_mol": -0.5}
{"reaction": "C#CCC=NCC(C)C ⇌ C#CCC=NCC1CC1 + [H][H]", "delta_h_kcal_per_mol": 38.0}
{"reaction": "C#CCC=NCC1CC1Cl + Cl ⇌ C#CCC=NCC1CC1 + ClCl", "delta_h_kcal_per_mol": 28.2}
{"reaction": "C#CCC=NCCCC ⇌ C#CCC=NCC1CC1 + [H][H]", "delta_h_kcal_per_mol": 36.0}
{"reaction": "C#CCCNCC1CC1 ⇌ C#CCC=NCC1CC1 + [H][H]", "delta_h_kcal_per_mol": 22.0}
{"reaction": "COCNC(=O)CO + Cl ⇌ COCNC(=O)CCl + O", "delta_h_kcal_per_mol": -3.6}
{"reaction": "CCl + COCNC(C)=O ⇌ COCNC(=O)CCl + C", "delta_h_kcal_per_mol": -2.7}
{"reaction": "COCN + O=C(O)CCl ⇌ COCNC(=O)CCl + O", "delta_h_kcal_per_mol": -8.0}
{"reaction": "O=C(CCl)NCOCCl + Cl ⇌ COCNC(=O)CCl + ClCl", "delta_h_kcal_per_mol": 30.5}
{"reaction": "CCCl + COCNC=O ⇌ COCNC(=O)CCl + C", "delta_h_kcal_per_mol": -8.4}
{"reaction": "COC(Cl)NC(=O)CCl + Cl ⇌ COCNC(=O)CCl + ClCl", "delta_h_kcal_per_mol": 31.2}
{"reaction": "CC(=NO)C(C)CCS + O ⇌ CC(=O)C(C)CCS + NO", "delta_h_kcal_per_mol": 10.1}
{"reaction": "CC(CCS)C(C)(O)C#N ⇌ CC(=O)C(C)CCS + C#N", "delta_h_kcal_per_mol": 9.2}
{"reaction": "CC + CC(=O)CCCS ⇌ CC(=O)C(C)CCS + C", "delta_h_kcal_per_mol": -3.3}
{"reaction": "CN=C(C)C(C)CCS + O ⇌ CC(=O)C(C)CCS + CN", "delta_h_kcal_per_mol": -0.6}
{"reaction": "CC(CCS)C(=O)CCl + Cl ⇌ CC(=O)C(C)CCS + ClCl", "delta_h_kcal_per_mol": 24.8}
{"reaction": "COC(C)(O)C(C)CCS ⇌ CC(=O)C(C)CCS + CO", "delta_h_kcal_per_mol": 7.4}
{"reaction": "CC(O)C(C)CCS ⇌ CC(=O)C(C)CCS + [H][H]", "delta_h_kcal_per_mol": 12.2}
{"reaction": "CC(CCS)C(C)(O)O ⇌ CC(=O)C(C)CCS + O", "delta_h_kcal_per_mol": 4.0}